Conformers, computed (gas phase, atoms numbered as in the SMILES, hydrogens last, from a machine-learned potential, ±0.1 kcal/mol)

**C[C@@H]1[C@@H]([Si](C)(C)C)[C@]1(Cl)S(N)(=O)=O**

| conformer | shape | ΔE (kcal/mol) |
| --- | --- | --- |
| 1 | C2-C3-Si4-C5 14°; C3-C8-S10-N11 93°; C8-S10-N11-H28 -67° | 0.00 |
| 2 | C2-C3-Si4-C5 12°; C3-C8-S10-N11 -153°; C8-S10-N11-H28 66° | 0.55 |
| 3 | C2-C3-Si4-C5 136°; C3-C8-S10-N11 -149°; C8-S10-N11-H28 121° | 0.93 |

**C[C@@H]1[C@H]([Si](C)(C)C)[C@]1(Cl)S(N)(=O)=O**

| conformer | shape | ΔE (kcal/mol) |
| --- | --- | --- |
| 1 | C2-C3-Si4-C5 114°; C3-C8-S10-N11 91°; C8-S10-N11-H28 67° | 0.00 |
| 2 | C2-C3-Si4-C5 114°; C3-C8-S10-N11 -152°; C8-S10-N11-H28 -66° | 0.93 |
| 3 | C2-C3-Si4-C5 -130°; C3-C8-S10-N11 90°; C8-S10-N11-H28 -117° | 1.32 |

**NC[C@@H]1N[C@@H]1[SiH3]**

| conformer | shape | ΔE (kcal/mol) |
| --- | --- | --- |
| 1 | H7-N1-C2-C3 173°; N1-C2-C3-N4 37° | 0.00 |
| 2 | H7-N1-C2-C3 66°; N1-C2-C3-N4 -79° | 1.41 |
| 3 | H7-N1-C2-C3 176°; N1-C2-C3-N4 156° | 1.99 |
| 4 | H7-N1-C2-C3 63°; N1-C2-C3-N4 138° | 2.35 |
| 5 | H7-N1-C2-C3 55°; N1-C2-C3-N4 -78° | 2.95 |

**O=C(O)c1nccc(/C=N/C2CCCC2)n1**

| conformer | shape | ΔE (kcal/mol) |
| --- | --- | --- |
| 1 | O1-C2-O3-H17 -180°; O1-C2-C4-N5 180°; C7-C8-C9-N10 0°; C9-N10-C11-C12 -125°; hydrogen bond O3-H···N5 1.97 Å | 0.00 |
| 2 | O1-C2-O3-H17 -180°; O1-C2-C4-N5 179°; C7-C8-C9-N10 0°; C9-N10-C11-C12 -122°; hydrogen bond O3-H···N5 1.97 Å | 0.12 |
| 3 | O1-C2-O3-H17 -180°; O1-C2-C4-N5 180°; C7-C8-C9-N10 0°; C9-N10-C11-C12 121°; hydrogen bond O3-H···N5 1.97 Å | 0.15 |
| 4 | O1-C2-O3-H17 180°; O1-C2-C4-N5 -180°; C7-C8-C9-N10 0°; C9-N10-C11-C12 -122°; hydrogen bond O3-H···N5 1.97 Å | 0.22 |
| 5 | O1-C2-O3-H17 -180°; O1-C2-C4-N5 0°; C7-C8-C9-N10 0°; C9-N10-C11-C12 -124°; hydrogen bond O3-H···N16 1.98 Å | 0.68 |

**O=C(O)c1nccc(/C=N\C2CCCC2)n1**

| conformer | shape | ΔE (kcal/mol) |
| --- | --- | --- |
| 1 | O1-C2-O3-H17 -179°; O1-C2-C4-N5 179°; C7-C8-C9-N10 -157°; C9-N10-C11-C12 153°; hydrogen bond O3-H···N5 1.99 Å | 0.00 |
| 2 | O1-C2-O3-H17 180°; O1-C2-C4-N5 -2°; C7-C8-C9-N10 155°; C9-N10-C11-C12 97°; hydrogen bond O3-H···N16 1.97 Å | 1.25 |
| 3 | O1-C2-O3-H17 180°; O1-C2-C4-N5 -180°; C7-C8-C9-N10 -41°; C9-N10-C11-C12 -140°; hydrogen bond O3-H···N5 1.98 Å | 1.33 |
| 4 | O1-C2-O3-H17 -180°; O1-C2-C4-N5 0°; C7-C8-C9-N10 -154°; C9-N10-C11-C12 146°; hydrogen bond O3-H···N16 1.97 Å | 1.36 |
| 5 | O1-C2-O3-H17 180°; O1-C2-C4-N5 1°; C7-C8-C9-N10 -43°; C9-N10-C11-C12 -140°; hydrogen bond O3-H···N16 1.98 Å | 1.41 |

**O=S(=O)(O)Oc1cccc(CC2CC2)c1**

| conformer | shape | ΔE (kcal/mol) |
| --- | --- | --- |
| 1 | O1-S2-O4-H16 -18°; O1-S2-O5-C6 49°; S2-O5-C6-C7 103°; C9-C10-C11-C12 -87°; C10-C11-C12-C13 -152° | 0.00 |
| 2 | O1-S2-O4-H16 -20°; O1-S2-O5-C6 48°; S2-O5-C6-C7 -85°; C9-C10-C11-C12 92°; C10-C11-C12-C13 85° | 0.04 |
| 3 | O1-S2-O4-H16 -151°; O1-S2-O5-C6 -177°; S2-O5-C6-C7 101°; C9-C10-C11-C12 -96°; C10-C11-C12-C13 153° | 0.08 |
| 4 | O1-S2-O4-H16 -150°; O1-S2-O5-C6 -178°; S2-O5-C6-C7 100°; C9-C10-C11-C12 89°; C10-C11-C12-C13 -156° | 0.23 |
| 5 | O1-S2-O4-H16 151°; O1-S2-O5-C6 177°; S2-O5-C6-C7 80°; C9-C10-C11-C12 86°; C10-C11-C12-C13 154° | 0.28 |